Conformers, computed (isolated molecules, atoms numbered as in the SMILES, hydrogens last, ±0.1 kcal/mol):

**O=C1OCC[C@H]1Cc1ccccc1**

conformer	shape	ΔE (kcal/mol)
1	C5-C6-C7-C8 52°; C6-C7-C8-C9 80°	0.00
2	C5-C6-C7-C8 49°; C6-C7-C8-C9 -97°	0.07
3	C5-C6-C7-C8 -65°; C6-C7-C8-C9 -78°	0.37
4	C5-C6-C7-C8 -68°; C6-C7-C8-C9 -72°	1.16
5	C5-C6-C7-C8 -154°; C6-C7-C8-C9 -86°	2.19

**O/N=C\c1cc2snnc2nc1Sc1cc(Br)oc1C(F)(F)F**

conformer	shape	ΔE (kcal/mol)
1	H24-O1-N2-C3 176°; N2-C3-C4-C5 34°; N11-C12-S13-C14 5°; C12-S13-C14-C15 -103°; O18-C19-C20-F21 54°	0.00
2	H24-O1-N2-C3 -176°; N2-C3-C4-C5 -31°; N11-C12-S13-C14 -8°; C12-S13-C14-C15 -107°; O18-C19-C20-F21 -58°	0.04
3	H24-O1-N2-C3 176°; N2-C3-C4-C5 30°; N11-C12-S13-C14 7°; C12-S13-C14-C15 87°; O18-C19-C20-F21 -160°	0.24

**CC(C)(C)[C@]1(NC(=O)Nc2noc(CO)n2)CCCCOC1**

conformer	shape	ΔE (kcal/mol)
1	C1-C2-C5-N6 67°; C2-C5-N6-C7 87°; C5-N6-C7-O8 6°; N6-C7-N9-C10 1°; C7-N9-C10-N11 -174°; hydrogen bond N6-H···N16 1.96 Å	0.00
2	C1-C2-C5-N6 -35°; C2-C5-N6-C7 -77°; C5-N6-C7-O8 7°; N6-C7-N9-C10 -3°; C7-N9-C10-N11 1°; hydrogen bond N6-H···N11 1.98 Å; hydrogen bond O15-H···N16 2.19 Å	0.06
3	C1-C2-C5-N6 -161°; C2-C5-N6-C7 -83°; C5-N6-C7-O8 -2°; N6-C7-N9-C10 0°; C7-N9-C10-N11 0°; hydrogen bond N6-H···N11 1.93 Å; hydrogen bond O15-H···N16 2.25 Å	0.13
4	C1-C2-C5-N6 -58°; C2-C5-N6-C7 -173°; C5-N6-C7-O8 -1°; N6-C7-N9-C10 1°; C7-N9-C10-N11 175°; hydrogen bond N6-H···N16 1.95 Å	0.74
5	C1-C2-C5-N6 83°; C2-C5-N6-C7 -79°; C5-N6-C7-O8 5°; N6-C7-N9-C10 -3°; C7-N9-C10-N11 1°; hydrogen bond N6-H···N11 1.97 Å	1.07

**CC#Cc1cc(-c2ccc(OC)cc2)[nH]n1**

conformer	shape	ΔE (kcal/mol)
1	C5-C6-C7-C8 -150°; C9-C10-O11-C12 -1°	0.00
2	C5-C6-C7-C8 -149°; C9-C10-O11-C12 180°	0.00
3	C5-C6-C7-C8 -149°; C9-C10-O11-C12 0°	0.00

**COc1c(NN)nnn1C(=O)O**

conformer	shape	ΔE (kcal/mol)
1	C1-O2-C3-C4 107°; C3-C4-N5-N6 160°; C4-N5-N6-H17 86°; N8-N9-C10-O11 -177°; N9-C10-O12-H19 -1°; hydrogen bond O12-H···N8 1.95 Å	0.00
2	C1-O2-C3-C4 -5°; C3-C4-N5-N6 -83°; C4-N5-N6-H17 -78°; N8-N9-C10-O11 180°; N9-C10-O12-H19 0°; hydrogen bond O12-H···N8 1.94 Å	0.31
3	C1-O2-C3-C4 1°; C3-C4-N5-N6 -120°; C4-N5-N6-H17 83°; N8-N9-C10-O11 180°; N9-C10-O12-H19 0°; hydrogen bond O12-H···N8 1.95 Å	0.61
4	C1-O2-C3-C4 -107°; C3-C4-N5-N6 -51°; C4-N5-N6-H17 84°; N8-N9-C10-O11 177°; N9-C10-O12-H19 1°; hydrogen bond O12-H···N8 1.95 Å	0.66

**C[Si](C)(C)c1cc(CO)c(C(F)F)c([N+](=O)[O-])c1**

conformer	shape	ΔE (kcal/mol)
1	C1-Si2-C5-C6 174°; C6-C7-C8-O9 -88°; C7-C8-O9-H31 -72°; C7-C10-C11-F12 -57°; C10-C14-N15-O16 -42°	0.00
2	C1-Si2-C5-C6 -179°; C6-C7-C8-O9 -95°; C7-C8-O9-H31 -73°; C7-C10-C11-F12 -12°; C10-C14-N15-O16 -143°	1.66
3	C1-Si2-C5-C6 -74°; C6-C7-C8-O9 -123°; C7-C8-O9-H31 -155°; C7-C10-C11-F12 143°; C10-C14-N15-O16 138°	2.89
4	C1-Si2-C5-C6 -81°; C6-C7-C8-O9 -129°; C7-C8-O9-H31 55°; C7-C10-C11-F12 140°; C10-C14-N15-O16 -56°	3.07